Enthalpies of isomers (computed, gas phase, 298.15 K):

C15H22N4O3 (±1.3 kJ/mol):

| isomer | enthalpy above the lowest of these (kJ/mol) |
| --- | --- |
| C[C@@](O)(c1ncc(O)nn1)[C@@H]1C[C@@H](O)C[C@H]2[C@@H]3CC[C@@H](N)[C@@]132 | 24 |
| C[C@@](O)(c1ncc(O)nn1)[C@@H]1C[C@@H](O)C[C@@H]2[C@H]3CC[C@@H](N)[C@]321 | 0 |

C16H22BrN3O (±4 kJ/mol):

| isomer | enthalpy above the lowest of these (kJ/mol) |
| --- | --- |
| C=C[C@@H]1[C@@H](O)[C@]2(Br)CCCC[C@]12CCCc1nccnn1 | 197 |
| CCOc1c([C@@H](C)c2cnc[nH]2)cc(C(C)(C)C)nc1Br | 0 |